Bonds broken and formed (calculated, isolated molecules, 298.15 K, bond dissociation enthalpies in kcal/mol, from a machine-learned potential, ±0.6 kcal/mol)

COC(=O)CC=CC(=O)CC=O + O -> O=CCC(=O)C=CCO + COC=O; broken C-C in COC(=O)CC=CC(=O)CC=O 75.8, O-H in O 118.6; formed C-O in O=CCC(=O)C=CCO 76.4, C-H in COC=O 99.4; ΔH 194.4 - 175.8 = 18.6 kcal/mol

CS(=O)(=O)c1cccc(COc2ccnnn2)c1 + CCl -> COCc1cccc(S(C)(=O)=O)c1 + Clc1ccnnn1; broken O-C in CS(=O)(=O)c1cccc(COc2ccnnn2)c1 106.3, C-Cl in CCl 83.6; formed O-C in COCc1cccc(S(C)(=O)=O)c1 84.0, C-Cl in Clc1ccnnn1 91.0; ΔH 189.9 - 175.0 = 14.9 kcal/mol